**Geometry and vibrations (calculated, isolated molecules, Å, at the energy minimum)**

CC(=O)[C@@H]1CC[C@@H](Cl)C1, C7H11ClO

Frequencies (harmonic, cm-1): 25, 60, 125, 144, 205, 256, 317, 347, 403, 567, 584, 621, 658, 713, 793, 851, 920, 931, 948, 971, 993, 1008, 1042, 1088, 1098, 1174, 1188, 1214, 1226, 1263, 1296, 1312, 1320, 1353, 1358, 1381, 1403, 1473, 1480, 1486, 1493, 1505, 1771, 3042, 3048, 3062, 3066, 3080, 3112, 3116, 3129, 3134, 3135, 3163
Zero-point energy: 445 kJ/mol
Entropy at 298.15 K (vibrations below 60 cm^-1 counted as 60): 402.2 J/(mol K)
Rotational constants (GHz): 3.094, 0.754, 0.740

20
CC(=O)[C@@H]1CC[C@@H](Cl)C1
H 1.481 -0.915 -1.068
Cl -0.922 -1.942 -2.424
H 1.338 1.059 3.209
H 1.684 0.693 -0.387
C -0.066 -0.426 0.392
C -1.201 -0.289 -1.757
C 0.946 -0.032 -0.728
C 0.076 0.524 -1.856
C -1.455 -0.363 -0.261
H 0.887 -0.658 3.112
H 0.547 0.464 -2.834
H -2.033 0.114 -2.326
O -0.604 1.531 1.664
H -0.181 1.567 -1.654
C 0.086 0.541 1.552
H -1.939 0.565 0.049
H 2.105 -0.029 2.017
C 1.180 0.222 2.537
H 0.165 -1.429 0.750
H -2.095 -1.197 0.014

CC(=O)[C@@H]1CC[C@@H](N(C)C)C1, C9H17NO

Frequencies (harmonic, cm-1): 24, 55, 87, 111, 133, 176, 233, 254, 269, 285, 323, 341, 415, 458, 499, 535, 576, 598, 659, 760, 834, 882, 920, 934, 955, 972, 998, 1018, 1042, 1067, 1086, 1107, 1128, 1135, 1158, 1182, 1202, 1218, 1249, 1265, 1298, 1309, 1310, 1320, 1344, 1357, 1378, 1400, 1401, 1441, 1472, 1474, 1484, 1487, 1496, 1498, 1501, 1510, 1513, 1519, 1772, 2898, 2935, 2944, 3038, 3043, 3043, 3049, 3062, 3085, 3088, 3105, 3112, 3114, 3129, 3134, 3139, 3163
Zero-point energy: 661 kJ/mol
Entropy at 298.15 K (vibrations below 60 cm^-1 counted as 60): 452.8 J/(mol K)
Rotational constants (GHz): 2.292, 0.620, 0.540

28
CC(=O)[C@@H]1CC[C@@H](N(C)C)C1
N 1.994 0.603 0.819
O -1.358 0.062 -2.524
C 2.885 0.841 -0.306
H -3.754 -0.747 -2.593
H 0.780 -0.591 -1.588
H -0.597 0.930 2.121
C -0.351 0.078 1.489
H 3.895 1.001 0.066
H -3.117 -2.341 -2.140
H -2.216 0.374 0.454
C 2.080 1.723 1.742
H -1.141 -2.257 -0.406
C -1.799 -0.727 -1.717
C 0.625 0.407 0.363
H 0.101 -0.695 2.115
H -2.184 -1.121 1.373
H 2.899 -0.021 -0.967
H 2.587 1.725 -0.893
C -1.011 -1.178 -0.505
H 0.265 1.309 -0.167
C -3.191 -1.294 -1.843
H 3.119 1.868 2.032
C 0.474 -0.798 -0.566
C -1.579 -0.460 0.757
H 1.504 1.521 2.641
H 1.089 -1.607 -0.167
H -3.708 -1.267 -0.885
H 1.714 2.661 1.294

CC(=O)[C@@H]1CC[C@@H](S(C)(=O)=O)C1, C8H14O3S

Frequencies (harmonic, cm-1): 37, 59, 74, 109, 116, 158, 196, 217, 259, 278, 301, 322, 350, 423, 503, 506, 533, 580, 646, 654, 732, 783, 805, 860, 919, 930, 938, 961, 970, 984, 994, 1014, 1047, 1092, 1097, 1165, 1180, 1194, 1203, 1216, 1271, 1283, 1306, 1328, 1348, 1352, 1364, 1366, 1388, 1413, 1463, 1464, 1473, 1477, 1486, 1496, 1508, 1764, 3045, 3061, 3062, 3064, 3076, 3078, 3106, 3112, 3117, 3129, 3132, 3165, 3168, 3175
Zero-point energy: 571 kJ/mol
Entropy at 298.15 K (vibrations below 60 cm^-1 counted as 60): 470.2 J/(mol K)
Rotational constants (GHz): 1.986, 0.466, 0.450

26
CC(=O)[C@@H]1CC[C@@H](S(C)(=O)=O)C1
H -3.361 -0.266 0.728
H -0.790 0.847 1.470
H 1.246 -0.956 1.728
H 1.024 0.816 -1.699
C 1.280 -0.942 -0.459
S -2.164 -0.624 -1.281
H -1.050 -0.878 1.141
C 0.994 -0.285 0.905
H -1.042 1.362 -0.824
H 0.889 -1.959 -0.445
C -3.538 -0.060 -0.324
C -0.789 0.317 -0.655
H 3.735 0.009 0.973
H 2.340 -0.986 -0.706
C 1.817 0.981 1.032
C -0.505 0.014 0.831
H -3.685 1.001 -0.505
O 1.356 2.067 0.748
O -2.391 -0.236 -2.644
C 3.238 0.819 1.505
C 0.478 -0.089 -1.440
H 3.228 0.550 2.562
H 0.246 -0.613 -2.365
H 3.783 1.748 1.373
O -1.942 -2.010 -0.969
H -4.396 -0.627 -0.679

CC(=O)[C@@H]1CC[C@H](S(C)(=O)=O)C1, C8H14O3S

Frequencies (harmonic, cm-1): 74, 84, 105, 152, 173, 181, 211, 241, 258, 288, 321, 349, 369, 413, 482, 500, 514, 584, 634, 678, 725, 785, 791, 822, 910, 938, 943, 968, 972, 983, 1006, 1010, 1044, 1089, 1117, 1166, 1176, 1192, 1207, 1231, 1243, 1289, 1315, 1330, 1335, 1351, 1358, 1363, 1367, 1394, 1459, 1472, 1477, 1486, 1492, 1500, 1514, 1760, 3032, 3048, 3057, 3062, 3064, 3083, 3100, 3116, 3124, 3136, 3147, 3161, 3163, 3175
Zero-point energy: 572 kJ/mol
Entropy at 298.15 K (vibrations below 60 cm^-1 counted as 60): 452.0 J/(mol K)
Rotational constants (GHz): 1.272, 0.755, 0.644

26
CC(=O)[C@@H]1CC[C@H](S(C)(=O)=O)C1
H -2.861 -2.409 0.360
H 0.689 2.100 -1.961
H 2.461 -1.480 2.242
C 1.891 -0.581 2.020
C -0.186 1.396 0.594
C 0.709 1.069 -1.607
H 1.909 1.824 0.078
C -0.708 0.463 -1.620
H -0.364 2.468 0.499
H -0.192 1.151 1.653
H -2.929 -1.337 -1.069
H -0.659 -0.583 -1.906
C -1.255 0.615 -0.177
H -1.511 -2.346 -0.782
S 1.865 -0.486 0.258
O 0.992 -1.525 -0.225
H 2.401 0.292 2.419
H 1.410 0.518 -2.232
O -1.433 -0.834 1.713
C -1.623 -0.689 0.524
H -1.341 0.975 -2.342
C -2.290 -1.760 -0.295
H 0.873 -0.670 2.390
C 1.125 1.098 -0.131
O 3.221 -0.444 -0.210
H -2.195 1.175 -0.191